**Conformers (calculated, gas phase, atoms numbered as in the SMILES, hydrogens last, machine-learned potential, ±0.4 kJ/mol)**

c1cnc2ncc(CC[C@@H]3CNCCC[C@@H]4NNC[C@H]34)nc2c1

conformer: shape | ΔE (kJ/mol)
- 1: C6-C7-C8-C9 -67°; C7-C8-C9-C10 -57°; C8-C9-C10-C11 -64° | 0.00
- 2: C6-C7-C8-C9 -80°; C7-C8-C9-C10 -178°; C8-C9-C10-C11 -65° | 4.75
- 3: C6-C7-C8-C9 -144°; C7-C8-C9-C10 61°; C8-C9-C10-C11 -166° | 5.61
- 4: C6-C7-C8-C9 75°; C7-C8-C9-C10 177°; C8-C9-C10-C11 -92° | 8.16
- 5: C6-C7-C8-C9 121°; C7-C8-C9-C10 -72°; C8-C9-C10-C11 -154°; hydrogen bond N17-H···N12 2.29 Å | 10.93

c1cnc2nnc(NC[C@@]34CCCC[C@H]3CCC4)cc2c1

- 1: N6-C7-N8-C9 165°; C7-N8-C9-C10 -177°; N8-C9-C10-C11 63°; C9 on C10 axial; C18 on C10 equatorial; C16 on C15 equatorial | 0.00
- 2: N6-C7-N8-C9 7°; C7-N8-C9-C10 99°; N8-C9-C10-C11 62°; C9 on C10 axial; C18 on C10 equatorial; C16 on C15 equatorial | 3.09
- 3: N6-C7-N8-C9 16°; C7-N8-C9-C10 -174°; N8-C9-C10-C11 60°; C9 on C10 axial; C18 on C10 equatorial; C16 on C15 equatorial | 6.33
- 4: N6-C7-N8-C9 -168°; C7-N8-C9-C10 107°; N8-C9-C10-C11 167°; C9 on C10 axial; C18 on C10 equatorial; C16 on C15 equatorial | 9.47
- 5: N6-C7-N8-C9 4°; C7-N8-C9-C10 107°; N8-C9-C10-C11 167°; C9 on C10 axial; C18 on C10 equatorial; C16 on C15 equatorial | 10.19

c1cnc2nnc(OCOC[C@@H]3NCCS3)cc2c1

- 1: N6-C7-O8-C9 3°; C7-O8-C9-O10 74°; O8-C9-O10-C11 -178°; C9-O10-C11-C12 85°; O10-C11-C12-N13 41°; hydrogen bond N13-H···O10 2.25 Å | 0.00
- 2: N6-C7-O8-C9 7°; C7-O8-C9-O10 66°; O8-C9-O10-C11 61°; C9-O10-C11-C12 -152°; O10-C11-C12-N13 51°; hydrogen bond N13-H···O10 2.20 Å | 2.45
- 3: N6-C7-O8-C9 -2°; C7-O8-C9-O10 -95°; O8-C9-O10-C11 81°; C9-O10-C11-C12 167°; O10-C11-C12-N13 51°; hydrogen bond N13-H···O10 2.22 Å | 7.77
- 4: N6-C7-O8-C9 1°; C7-O8-C9-O10 179°; O8-C9-O10-C11 73°; C9-O10-C11-C12 173°; O10-C11-C12-N13 53°; hydrogen bond N13-H···O10 2.24 Å | 8.36
- 5: N6-C7-O8-C9 2°; C7-O8-C9-O10 -180°; O8-C9-O10-C11 -70°; C9-O10-C11-C12 -172°; O10-C11-C12-N13 52° | 8.82

c1cnc2nnnc(OCc3ccncc3)c2c1

- 1: N7-C8-O9-C10 5°; C8-O9-C10-C11 81°; O9-C10-C11-C12 75° | 0.00
- 2: N7-C8-O9-C10 4°; C8-O9-C10-C11 78°; O9-C10-C11-C12 -114° | 0.09
- 3: N7-C8-O9-C10 -5°; C8-O9-C10-C11 -74°; O9-C10-C11-C12 131° | 0.86
- 4: N7-C8-O9-C10 0°; C8-O9-C10-C11 179°; O9-C10-C11-C12 121° | 1.65
- 5: N7-C8-O9-C10 0°; C8-O9-C10-C11 180°; O9-C10-C11-C12 89° | 1.82

c1cncc(C[C@@]23CNC[C@H]2SCN3)c1

- 1: C4-C5-C6-C7 -104°; C5-C6-C7-C8 64° | 0.00
- 2: C4-C5-C6-C7 88°; C5-C6-C7-C8 75° | 6.54
- 3: C4-C5-C6-C7 128°; C5-C6-C7-C8 99° | 8.05
- 4: C4-C5-C6-C7 85°; C5-C6-C7-C8 -54° | 10.61

c1cncc(C[C@@H]2CCCc3ccncc32)c1

- 1: C4-C5-C6-C7 107°; C5-C6-C7-C8 -61° | 0.00
- 2: C4-C5-C6-C7 -76°; C5-C6-C7-C8 -61° | 1.13
- 3: C4-C5-C6-C7 81°; C5-C6-C7-C8 -172° | 1.36
- 4: C4-C5-C6-C7 -101°; C5-C6-C7-C8 61° | 1.75
- 5: C4-C5-C6-C7 -98°; C5-C6-C7-C8 64° | 1.96